# Computed electron affinities of radicals (isolated molecules, 298.15 K, ±0.5 kcal/mol)

radical: anion; electron affinity (kcal/mol)
- [CH2]C(=O)N(C)C[Si](C)(C)C: [CH2-]C(=O)N(C)C[Si](C)(C)C; 37.4